# Bond dissociation enthalpy by substituent (calculated, gas phase, 298.15 K, machine-learned potential, ±0.5 kcal/mol)

| substituent | molecule | product | bond dissociation enthalpy (kcal/mol) |
| --- | --- | --- | --- |
| methylsulfonyl | CSCC#CCS(C)(=O)=O | [C]#CCSC + [CH2]S(C)(=O)=O | 127.8 |
| mercapto | CSCC#CCS | [C]#CCSC + [CH2]S | 117.0 |
| benzyl | CSCC#CCCc1ccccc1 | [C]#CCSC + [CH2]Cc1ccccc1 | 127.2 |
| fluoro | CSCC#CCF | [C]#CCSC + [CH2]F | 123.2 |
| amino | CSCC#CCN | [C]#CCSC + [CH2]N | 116.6 |
| tert-butyl | CSCC#CCC(C)(C)C | [C]#CCSC + [CH2]C(C)(C)C | 126.7 |
| carbamoyl | CSCC#CCC(N)=O | [C]#CCSC + [CH2]C(N)=O | 122.9 |
| carboxy | CSCC#CCC(=O)O | [C]#CCSC + [CH2]C(=O)O | 119.4 |
| chloro | CSCC#CCCl | [C]#CCSC + [CH2]Cl | 120.2 |
| formyl | CSCC#CCC=O | [C]#CCSC + [CH2]C=O | 116.4 |
| methoxy | COCC#CCSC | [CH2]OC + [C]#CCSC | 119.5 |
| methylthio | CSCC#CCSC | [CH2]SC + [C]#CCSC | 116.9 |
| aminomethyl | CSCC#CCCN | [C]#CCSC + [CH2]CN | 126.3 |
| nitro | CSCC#CC[N+](=O)[O-] | [C]#CCSC + [CH2][N+](=O)[O-] | 121.6 |
| cyclopropyl | CSCC#CCC1CC1 | [C]#CCSC + [CH2]C1CC1 | 122.1 |
| H | CC#CCSC | [CH3] + [C]#CCSC | 125.5 |
| phenyl | CSCC#CCc1ccccc1 | [C]#CCSC + [CH2]c1ccccc1 | 111.5 |
| ethynyl | C#CCC#CCSC | C#C[CH2] + [C]#CCSC | 110.7 |
| hydroxy | CSCC#CCO | [C]#CCSC + [CH2]O | 119.5 |
| bromo | CSCC#CCBr | [C]#CCSC + [CH2]Br | 122.2 |

| substituent | molecule | product | bond dissociation enthalpy (kcal/mol) |
| --- | --- | --- | --- |
| formyl | O=Cc1cccc(OCC(F)(F)F)c1 | O=Cc1c[c]cc(OCC(F)(F)F)c1 + [H] | 113.3 |
| H | FC(F)(F)COc1ccccc1 | FC(F)(F)COc1c[c]ccc1 + [H] | 112.7 |
| acetamido | CC(=O)Nc1cccc(OCC(F)(F)F)c1 | CC(=O)Nc1c[c]cc(OCC(F)(F)F)c1 + [H] | 113.1 |
| mercapto | FC(F)(F)COc1cccc(S)c1 | FC(F)(F)COc1c[c]cc(S)c1 + [H] | 112.8 |
| amino | Nc1cccc(OCC(F)(F)F)c1 | Nc1c[c]cc(OCC(F)(F)F)c1 + [H] | 112.6 |
| cyclopropyl | FC(F)(F)COc1cccc(C2CC2)c1 | FC(F)(F)COc1c[c]cc(C2CC2)c1 + [H] | 112.4 |
| cyano | N#Cc1cccc(OCC(F)(F)F)c1 | N#Cc1c[c]cc(OCC(F)(F)F)c1 + [H] | 113.7 |
| fluoro | Fc1cccc(OCC(F)(F)F)c1 | Fc1c[c]cc(OCC(F)(F)F)c1 + [H] | 113.2 |
| methylsulfonyl | CS(=O)(=O)c1cccc(OCC(F)(F)F)c1 | CS(=O)(=O)c1c[c]cc(OCC(F)(F)F)c1 + [H] | 113.4 |
| isopropyl | CC(C)c1cccc(OCC(F)(F)F)c1 | CC(C)c1c[c]cc(OCC(F)(F)F)c1 + [H] | 112.5 |
| acetoxy | CC(=O)Oc1cccc(OCC(F)(F)F)c1 | CC(=O)Oc1c[c]cc(OCC(F)(F)F)c1 + [H] | 113.2 |
| chloro | FC(F)(F)COc1cccc(Cl)c1 | FC(F)(F)COc1c[c]cc(Cl)c1 + [H] | 113.1 |
| acetyl | CC(=O)c1cccc(OCC(F)(F)F)c1 | CC(=O)c1c[c]cc(OCC(F)(F)F)c1 + [H] | 113.1 |
| vinyl | C=Cc1cccc(OCC(F)(F)F)c1 | C=Cc1c[c]cc(OCC(F)(F)F)c1 + [H] | 112.8 |
| bromo | FC(F)(F)COc1cccc(Br)c1 | FC(F)(F)COc1c[c]cc(Br)c1 + [H] | 113.0 |
| aminomethyl | NCc1cccc(OCC(F)(F)F)c1 | NCc1c[c]cc(OCC(F)(F)F)c1 + [H] | 112.2 |
| phenyl | FC(F)(F)COc1cccc(-c2ccccc2)c1 | FC(F)(F)COc1c[c]cc(-c2ccccc2)c1 + [H] | 112.8 |
| tert-butyl | CC(C)(C)c1cccc(OCC(F)(F)F)c1 | CC(C)(C)c1c[c]cc(OCC(F)(F)F)c1 + [H] | 112.5 |
| trifluoromethyl | FC(F)(F)COc1cccc(C(F)(F)F)c1 | FC(F)(F)COc1c[c]cc(C(F)(F)F)c1 + [H] | 113.6 |
| carbamoyl | NC(=O)c1cccc(OCC(F)(F)F)c1 | NC(=O)c1c[c]cc(OCC(F)(F)F)c1 + [H] | 113.1 |